Vibrations of CC(C)/C(=C\N)C1CC1, C8H15N (computed, gas phase, harmonic)

Frequencies (harmonic, cm-1): 52, 87, 154, 185, 199, 240, 252, 282, 322, 325, 391, 402, 520, 550, 618, 659, 700, 797, 839, 874, 902, 926, 931, 937, 974, 1037, 1048, 1078, 1095, 1120, 1143, 1145, 1202, 1205, 1210, 1233, 1293, 1334, 1366, 1395, 1404, 1416, 1425, 1469, 1492, 1501, 1509, 1512, 1519, 1659, 1728, 3014, 3026, 3034, 3099, 3107, 3111, 3114, 3135, 3142, 3151, 3186, 3229, 3242, 3569, 3669
Zero-point energy: 5.919 eV
Entropy at 298.15 K (vibrations below 60 cm^-1 counted as 60): 412.9 J/(mol K)
Rotational constants (GHz): 1.762, 1.418, 0.978